Electron affinities of radicals, calculated (isolated molecules, 298.15 K, ±2 kJ/mol)

| radical | anion | electron affinity (kJ/mol) |
| --- | --- | --- |
| [O]C(=O)C1CC(C2CC2)CO1 | O=C([O-])C1CC(C2CC2)CO1 | 347 |
| O=C(O)[C]1CC(C2CC2)CO1 | O=C(O)[C-]1CC(C2CC2)CO1 | 111 |